Geometry and vibrations (calculated, gas phase, Å, at the energy minimum)

O=C(c1nccnc1NO)C1(C#C[C@@H]2C[C@@H]2CO)CCC1, C15H17N3O3:

Frequencies (harmonic, cm-1): 26, 31, 53, 61, 85, 112, 124, 134, 138, 147, 154, 192, 203, 226, 253, 281, 310, 327, 343, 384, 402, 411, 452, 464, 470, 501, 523, 538, 551, 582, 588, 626, 630, 653, 720, 731, 782, 794, 805, 810, 839, 861, 872, 897, 905, 931, 951, 968, 975, 988, 996, 1020, 1047, 1065, 1069, 1071, 1088, 1101, 1114, 1127, 1153, 1166, 1190, 1204, 1213, 1247, 1255, 1257, 1270, 1275, 1281, 1300, 1316, 1332, 1366, 1384, 1407, 1431, 1440, 1475, 1478, 1488, 1495, 1501, 1505, 1511, 1568, 1577, 1628, 1705, 2299, 3022, 3077, 3079, 3088, 3093, 3131, 3145, 3147, 3159, 3172, 3181, 3186, 3211, 3242, 3591, 3609, 3712
Zero-point energy: 8.311 eV
Entropy at 298.15 K (vibrations below 60 cm^-1 counted as 60): 598.5 J/(mol K)
Rotational constants (GHz): 0.442, 0.223, 0.175

38
O=C(c1nccnc1NO)C1(C#C[C@@H]2C[C@@H]2CO)CCC1
H -2.028 2.887 -2.805
C 2.024 -0.101 -1.913
H 4.075 -0.190 -2.565
C -1.642 2.428 -1.896
C -0.834 -1.005 1.031
H -1.356 -3.670 1.144
C 0.624 -1.430 1.181
C -1.742 -1.721 2.065
H 2.944 -2.365 2.031
H 5.109 -2.032 0.411
H -2.596 4.713 0.574
H -2.399 1.730 -1.528
C 1.579 -1.107 0.097
C -0.943 0.440 0.931
H -2.343 -1.287 -0.527
O 4.809 -2.446 1.240
H -0.894 -2.250 -0.869
H -0.418 3.658 1.123
H -0.837 4.351 -1.193
C -1.053 1.641 0.832
C -1.400 3.491 -0.857
C 3.359 -0.471 -1.805
H -2.620 -1.110 2.263
C 2.942 -1.522 0.173
O -0.463 1.737 -2.263
H -1.264 -2.009 2.995
H -3.304 3.075 0.188
N 3.425 -2.314 1.147
N 1.153 -0.412 -0.953
N 3.826 -1.169 -0.776
H -3.047 -3.180 0.941
O 1.005 -2.054 2.159
C -2.431 3.712 0.207
H 1.653 0.469 -2.752
C -1.533 -1.860 -0.081
C -1.119 3.053 0.566
H -0.234 1.141 -1.537
C -2.025 -2.820 1.021

O=C(c1nccnn1)C1CCCC1, C9H11N3O:

Frequencies (harmonic, cm-1): 19, 41, 54, 117, 145, 221, 250, 329, 335, 362, 421, 465, 539, 633, 636, 681, 727, 781, 824, 841, 880, 890, 900, 927, 935, 959, 1007, 1010, 1036, 1046, 1065, 1080, 1108, 1122, 1155, 1183, 1201, 1231, 1272, 1295, 1300, 1326, 1340, 1350, 1356, 1379, 1391, 1446, 1488, 1497, 1498, 1518, 1576, 1590, 1772, 3032, 3040, 3045, 3057, 3091, 3103, 3109, 3126, 3128, 3179, 3208
Zero-point energy: 5.311 eV
Entropy at 298.15 K (vibrations below 60 cm^-1 counted as 60): 439.6 J/(mol K)
Rotational constants (GHz): 2.009, 0.485, 0.425

24
O=C(c1nccnn1)C1CCCC1
C -1.063 -2.323 3.274
H -1.042 -0.627 -1.199
H -0.146 0.284 -3.150
H 1.100 2.378 -3.063
H -1.615 1.282 0.008
O 1.927 -0.957 -0.267
C 0.908 1.859 -2.125
N -1.216 -1.279 1.257
C -0.299 2.401 -1.366
C -0.581 1.315 -0.325
H -1.580 -2.714 4.138
N -1.823 -1.775 2.337
N 0.933 -1.901 2.083
H 1.803 1.943 -1.504
H 0.942 -2.835 3.918
H -0.129 3.376 -0.912
H 0.037 1.493 0.559
C 0.109 -1.360 1.173
C -0.158 -0.019 -1.015
C 0.327 -2.386 3.148
C 0.551 0.386 -2.317
C 0.745 -0.793 -0.086
H -1.147 2.493 -2.048
H 1.417 -0.241 -2.517